Bond dissociation enthalpy by substituent, calculated (gas phase, 298.15 K, machine-learned potential, ±0.5 kcal/mol)

| substituent | molecule | product | bond dissociation enthalpy (kcal/mol) |
| --- | --- | --- | --- |
| dimethylamino | CC(C)c1ccc(N(C)C)cc1 | CC(C)c1c[c]c(N(C)C)cc1 + [H] | 110.9 |
| dimethylphosphoryl | CC(C)c1ccc(P(C)(C)=O)cc1 | CC(C)c1c[c]c(P(C)(C)=O)cc1 + [H] | 111.2 |
| methylthio | CSc1ccc(C(C)C)cc1 | CSc1[c]cc(C(C)C)cc1 + [H] | 111.2 |
| isopropyl | CC(C)c1ccc(C(C)C)cc1 | CC(C)c1[c]cc(C(C)C)cc1 + [H] | 111.7 |
| methyl | Cc1ccc(C(C)C)cc1 | Cc1[c]cc(C(C)C)cc1 + [H] | 112.2 |
| formyl | CC(C)c1ccc(C=O)cc1 | CC(C)c1c[c]c(C=O)cc1 + [H] | 113.1 |
| methoxycarbonyl | COC(=O)c1ccc(C(C)C)cc1 | COC(=O)c1[c]cc(C(C)C)cc1 + [H] | 113.4 |
| bromo | CC(C)c1ccc(Br)cc1 | CC(C)c1c[c]c(Br)cc1 + [H] | 113.8 |
| trifluoromethyl | CC(C)c1ccc(C(F)(F)F)cc1 | CC(C)c1c[c]c(C(F)(F)F)cc1 + [H] | 113.8 |
| methylperoxy | COOc1ccc(C(C)C)cc1 | COOc1[c]cc(C(C)C)cc1 + [H] | 114.0 |
| methylsulfonyl | CC(C)c1ccc(S(C)(=O)=O)cc1 | CC(C)c1c[c]c(S(C)(=O)=O)cc1 + [H] | 114.3 |
| nitro | CC(C)c1ccc([N+](=O)[O-])cc1 | CC(C)c1c[c]c([N+](=O)[O-])cc1 + [H] | 115.3 |